Electron affinities of radicals (computed, gas phase, 298.15 K, machine-learned potential, ±0.6 kcal/mol)

radical: anion | electron affinity (kcal/mol)
[NH]NC12CCCCC1(CN)CCC2[N+](=O)[O-]: [NH-]NC12CCCCC1(CN)CCC2[N+](=O)[O-] | 19.7
NCC12CCCCC1([N]N)C([N+](=O)[O-])CC2: NCC12CCCCC1([N-]N)C([N+](=O)[O-])CC2 | 23.3
[NH]CC12CCCC1OC2: [NH-]CC12CCCC1OC2 | 24.5
[NH]CC12CCC1SCS2: [NH-]CC12CCC1SCS2 | 30.0
[NH]CC12CCCCC1(NN)C([N+](=O)[O-])CC2: [NH-]CC12CCCCC1(NN)C([N+](=O)[O-])CC2 | 33.9
[NH]CC12CNCOC1CC(C(=O)Nc1cccc3c1CCCS3)S2: [NH-]CC12CNCOC1CC(C(=O)Nc1cccc3c1CCCS3)S2 | 36.9
NCC12CNCOC1C[C](C(=O)Nc1cccc3c1CCCS3)S2: NCC12CNCOC1C[C-](C(=O)Nc1cccc3c1CCCS3)S2 | 43.8
NCC12C[N]COC1CC(C(=O)Nc1cccc3c1CCCS3)S2: NCC12C[N-]COC1CC(C(=O)Nc1cccc3c1CCCS3)S2 | 53.2
NCC12CNCOC1CC(C(=O)[N]c1cccc3c1CCCS3)S2: NCC12CNCOC1CC(C(=O)[N-]c1cccc3c1CCCS3)S2 | 68.9
NCC12CCC([N]S(=O)(=O)c3cncnc3)C1CC2: NCC12CCC([N-]S(=O)(=O)c3cncnc3)C1CC2 | 84.6